Conformers of C=C[C@@]1(/C=N/O)CCC[C@H](P(C)C)[C@@H](C(=O)O)[C@@H]1C(C)(C)C (calculated, isolated molecules, atoms numbered as in the SMILES, hydrogens last, from a machine-learned potential, ±0.4 kJ/mol)

conformer  shape                                                                                               energy above the lowest (kJ/mol)
1          C1-C2-C3-C4 -80°; C2-C3-C4-N5 109°; C4-N5-O6-H27 -180°; C9-C10-P11-C12 -44°; C10-C14-C15-O16 -123°  0.00
2          C1-C2-C3-C4 -79°; C2-C3-C4-N5 110°; C4-N5-O6-H27 -180°; C9-C10-P11-C12 64°; C10-C14-C15-O16 72°     2.23
3          C1-C2-C3-C4 -137°; C2-C3-C4-N5 18°; C4-N5-O6-H27 179°; C9-C10-P11-C12 72°; C10-C14-C15-O16 -134°    18.59
4          C1-C2-C3-C4 87°; C2-C3-C4-N5 113°; C4-N5-O6-H27 180°; C9-C10-P11-C12 151°; C10-C14-C15-O16 94°      21.26
5          C1-C2-C3-C4 -33°; C2-C3-C4-N5 150°; C4-N5-O6-H27 -179°; C9-C10-P11-C12 39°; C10-C14-C15-O16 -138°   22.39